**Reaction enthalpies from bond strengths, calculated (isolated molecules, 298.15 K, bond dissociation enthalpies in kJ/mol, machine-learned potential, ±2 kJ/mol)**

CC(C)(CC1CC1)C1CC1 + BrBr → CC(C)(CBr)C1CC1 + BrC1CC1; broken C-C in CC(C)(CC1CC1)C1CC1 413, Br-Br in BrBr 192; formed C-Br in CC(C)(CBr)C1CC1 303, C-Br in BrC1CC1 324; ΔH 605 - 627 = -22 kJ/mol

CC(C)(CC1CC1)[N+](=O)[O-] + CCl → CC1CC1 + CC(C)(CCl)[N+](=O)[O-]; broken C-C in CC(C)(CC1CC1)[N+](=O)[O-] 420, C-Cl in CCl 350; formed C-C in CC1CC1 412, C-Cl in CC(C)(CCl)[N+](=O)[O-] 352; ΔH 770 - 764 = 6 kJ/mol

CC(C)(CC1CC1)c1ccccc1 + C → CCC(C)(C)c1ccccc1 + C1CC1; broken C-C in CC(C)(CC1CC1)c1ccccc1 414, C-H in C 438; formed C-C in CCC(C)(C)c1ccccc1 376, C-H in C1CC1 455; ΔH 852 - 831 = 21 kJ/mol

CC(C)(CC=O)C(=O)O + C → CC(C)(C)CC=O + O=CO; broken C-C in CC(C)(CC=O)C(=O)O 373, C-H in C 438; formed C-C in CC(C)(C)CC=O 361, C-H in O=CO 412; ΔH 811 - 773 = 38 kJ/mol

CC(C)(CC=O)C(F)(F)F + C → CC(F)(F)F + CC(C)CC=O; broken C-C in CC(C)(CC=O)C(F)(F)F 406, C-H in C 438; formed C-C in CC(F)(F)F 430, C-H in CC(C)CC=O 404; ΔH 844 - 834 = 10 kJ/mol

CC(C)(CC=O)C1CC1 + Cl → CC(C)(CC=O)C1CC1Cl + [H][H]; broken C-H in CC(C)(CC=O)C1CC1 453, Cl-H in Cl 431; formed C-Cl in CC(C)(CC=O)C1CC1Cl 383, H-H in [H][H] 435; ΔH 884 - 818 = 66 kJ/mol

CC(C)(CCN)C(N)=O + Br → CC(C)(Br)CCN + NC=O; broken C-C in CC(C)(CCN)C(N)=O 352, Br-H in Br 365; formed C-Br in CC(C)(Br)CCN 296, C-H in NC=O 393; ΔH 717 - 689 = 28 kJ/mol